Tautomers (computed, gas phase, 298.15 K, ±0.03 eV):

tautomer A,tautomer B,ΔH (A to B) (eV),ΔG (A to B) (eV)
CSC=C(O)OC=C(O)O,CSCC(=O)OCC(=O)O,-2.027,-1.999
CSCC(=O)OC=C(O)O,CSCC(=O)OCC(=O)O,-1.076,-1.092
CSC=C(O)OCC(=O)O,CSCC(=O)OCC(=O)O,-1.086,-1.105
COC=C(O)COC,COCC(=O)COC,-0.270,-0.273
CN(CCl)C(O)=CS(C)(=O)=O,CN(CCl)C(=O)CS(C)(=O)=O,-0.525,-0.570
CN1CC(CO)C=C1O,CN1CC(CO)CC1=O,-1.167,-1.190
C=C(O)OC(C)COc1ccccc1,CC(=O)OC(C)COc1ccccc1,-1.153,-1.179
OC(O)=C(Cc1cccs1)Oc1ccccc1,O=C(O)C(Cc1cccs1)Oc1ccccc1,-0.946,-0.923
COC(O)=CN(C)C(=O)CC(F)(F)F,COC(=O)CN(C)C(=O)CC(F)(F)F,-0.973,-1.001
COC(O)=CN(C)C(O)=CC(F)(F)F,COC(=O)CN(C)C(=O)CC(F)(F)F,-1.963,-1.966
COC(=O)CN(C)C(O)=CC(F)(F)F,COC(=O)CN(C)C(=O)CC(F)(F)F,-0.820,-0.838
Cc1ccc(C(CC2CO2)=NO)cc1,Cc1ccc(C(CC2CO2)N=O)cc1,0.810,0.786
C=c1ccc(=C(CC2CO2)NO)cc1,Cc1ccc(C(CC2CO2)N=O)cc1,-0.593,-0.661